Bond lengths and angles (calculated, gas phase, atoms numbered as in the SMILES, hydrogens last):

CC(=O)Nc1cc(CO)ccc1C(N)=O

bond,length (Å)
C1-C2,1.510
C2=O3,1.217
C2-N4,1.371
N4-C5,1.393
C5:C6,1.400
C6:C7,1.388
C7-C8,1.508
C8-O9,1.417
C7:C10,1.394
C10:C11,1.383
C11:C12,1.398
C12-C13,1.489
C13-N14,1.360
C13=O15,1.228
C12:C5,1.412
C1-H16,1.087
C1-H17,1.089
C1-H18,1.086
N4-H19,1.013
C6-H20,1.078
C8-H21,1.090
C8-H22,1.092
O9-H23,0.959
C10-H24,1.080
C11-H25,1.081
N14-H26,1.001
N14-H27,1.004

angle,value (degrees)
C1-C2-O3,121.7
C1-C2-N4,113.6
O3-C2-N4,124.6
C2-N4-C5,128.3
N4-C5-C6,122.1
N4-C5-C12,118.8
C6-C5-C12,119.1
C5-C6-C7,120.9
C6-C7-C8,119.5
C6-C7-C10,120.1
C8-C7-C10,120.4
C7-C8-O9,113.2
C7-C10-C11,119.3
C10-C11-C12,121.7

CC(=O)Nc1ccc(Br)c(CN)c1

bond,length (Å)
C1-C2,1.510
C2=O3,1.214
C2-N4,1.372
N4-C5,1.404
C5:C6,1.396
C6:C7,1.385
C7:C8,1.388
C8-Br9,1.896
C8:C10,1.393
C10-C11,1.510
C11-N12,1.461
C10:C13,1.396
C13:C5,1.394
C1-H14,1.088
C1-H15,1.090
C1-H16,1.085
N4-H17,1.005
C6-H18,1.083
C7-H19,1.080
C11-H20,1.089
C11-H21,1.089
N12-H22,1.012
N12-H23,1.012
C13-H24,1.078

angle,value (degrees)
C1-C2-O3,122.4
C1-C2-N4,113.8
O3-C2-N4,123.9
C2-N4-C5,128.6
N4-C5-C6,117.2
N4-C5-C13,123.4
C6-C5-C13,119.5
C5-C6-C7,120.3
C6-C7-C8,119.5
C7-C8-Br9,117.9
C7-C8-C10,121.5
Br9-C8-C10,120.6
C8-C10-C11,122.5
C8-C10-C13,118.3